# Geometry and vibrations (computed, gas phase, Å, at the energy minimum)

## O=C(O)CC(O)(O)CCO, C5H10O5

Vibrational wavenumbers, cm⁻¹: 43, 76, 98, 146, 212, 254, 277, 290, 352, 389, 438, 452, 496, 547, 580, 618, 634, 676, 721, 835, 870, 911, 933, 965, 1021, 1047, 1099, 1116, 1172, 1206, 1215, 1272, 1279, 1308, 1332, 1376, 1394, 1419, 1456, 1464, 1474, 1507, 1526, 1797, 3037, 3058, 3075, 3097, 3114, 3146, 3712, 3725, 3759, 3861
Zero-point energy: 102.8 kcal/mol
Entropy at 298.15 K (vibrations below 60 cm^-1 counted as 60): 420.0 J/(mol K)
Rotational constants (GHz): 3.170, 0.702, 0.688

20
O=C(O)CC(O)(O)CCO
H 1.664 0.864 0.217
C -0.201 2.298 -0.873
C -0.410 0.818 -1.104
O 0.424 -3.547 0.715
H -1.497 -1.564 -0.239
O 1.361 -0.050 0.307
H -1.464 0.657 -1.331
H -0.779 2.618 -0.007
H -0.561 -0.101 1.941
O 1.195 2.528 -0.648
C -0.029 -0.033 0.104
H -0.530 2.857 -1.751
O -0.168 -2.013 2.225
O -0.709 0.510 1.206
H 1.305 3.408 -0.288
H 0.611 -4.018 1.538
H 0.180 0.487 -1.960
C -0.043 -2.341 1.069
H 0.068 -1.883 -1.008
C -0.416 -1.494 -0.116

## C=C[C@@H](OC/C=C/C(F)(F)F)C(C)C, C10H15F3O

Vibrational wavenumbers, cm⁻¹: 17, 33, 56, 66, 82, 100, 115, 170, 193, 209, 231, 243, 248, 314, 338, 386, 403, 408, 426, 457, 495, 556, 568, 600, 696, 737, 809, 866, 882, 919, 935, 950, 971, 975, 989, 998, 1023, 1049, 1065, 1121, 1158, 1168, 1174, 1189, 1200, 1217, 1271, 1293, 1297, 1315, 1325, 1335, 1351, 1357, 1390, 1405, 1423, 1434, 1464, 1496, 1497, 1509, 1510, 1521, 1692, 1746, 2966, 2976, 3015, 3027, 3031, 3036, 3101, 3107, 3127, 3137, 3139, 3150, 3185, 3221, 3235
Zero-point energy: 148.5 kcal/mol
Entropy at 298.15 K (vibrations below 60 cm^-1 counted as 60): 530.8 J/(mol K)
Rotational constants (GHz): 1.260, 0.260, 0.233

29
C=C[C@@H](OC/C=C/C(F)(F)F)C(C)C
C 2.190 2.107 0.298
C -0.197 1.639 -0.221
H -2.067 -3.038 0.692
H 0.161 -2.071 -2.186
H -1.523 -0.556 2.032
H -1.982 -2.955 -1.066
H -0.581 1.721 -1.247
F 4.351 2.688 -0.380
C 0.681 -2.162 -1.230
H -3.859 0.075 1.668
C -1.908 -0.407 1.028
H 2.391 1.067 0.509
H -1.416 -0.438 -1.045
H -3.572 0.099 -0.157
C -3.178 -0.056 0.840
C 3.350 3.027 0.446
F 3.045 4.303 0.192
C -0.306 -2.008 -0.079
O 0.163 0.310 0.060
F 3.851 2.981 1.690
C -1.389 -3.077 -0.158
H 0.233 -2.114 0.867
H 1.149 -3.145 -1.200
H -0.936 -4.067 -0.189
H 1.460 -1.405 -1.192
C -0.918 -0.610 -0.079
H -0.998 1.981 0.445
H 0.819 3.581 -0.269
C 0.986 2.531 -0.067

## C=C[C@@H](OC/C=C\C(F)(F)F)C(C)C, C10H15F3O

Vibrational wavenumbers, cm⁻¹: 4, 20, 46, 56, 78, 90, 118, 141, 205, 222, 240, 256, 282, 298, 318, 362, 417, 439, 460, 465, 504, 542, 570, 596, 705, 722, 747, 842, 865, 916, 935, 951, 969, 973, 993, 1022, 1024, 1045, 1062, 1121, 1144, 1173, 1176, 1192, 1200, 1217, 1242, 1276, 1294, 1301, 1316, 1337, 1355, 1386, 1404, 1405, 1422, 1457, 1464, 1495, 1497, 1509, 1511, 1521, 1692, 1724, 2961, 2984, 3027, 3031, 3036, 3064, 3100, 3107, 3126, 3139, 3140, 3150, 3181, 3218, 3234
Zero-point energy: 148.4 kcal/mol
Entropy at 298.15 K (vibrations below 60 cm^-1 counted as 60): 531.1 J/(mol K)
Rotational constants (GHz): 1.440, 0.272, 0.244

29
C=C[C@@H](OC/C=C\C(F)(F)F)C(C)C
H 0.627 2.693 0.958
C 3.391 0.906 -0.109
C 1.594 2.545 0.485
H 1.500 -1.674 0.919
H 1.753 -3.083 -1.065
H -4.560 -0.068 1.296
H 0.873 0.495 -1.177
H 2.326 3.179 0.985
H 3.748 -0.119 -0.039
H 2.085 0.775 1.589
H 4.124 1.557 0.367
H 3.347 1.173 -1.167
H 1.336 -1.643 -2.145
H 1.521 2.877 -0.554
F -5.355 -1.782 -0.298
H -1.256 -1.227 -0.233
C 1.487 -2.039 -1.149
O -0.246 0.404 0.556
C 1.356 -1.264 -0.075
F -3.605 -2.757 0.490
C -3.742 -0.413 0.683
C -2.570 0.218 0.673
F -3.470 -1.619 -1.330
C -4.037 -1.640 -0.116
H -1.428 0.281 -1.132
C 2.025 1.086 0.542
C 0.986 0.188 -0.126
H -2.453 1.096 1.296
C -1.357 -0.145 -0.123